## Bond dissociation enthalpy by substituent (computed, isolated molecules, 298.15 K, machine-learned potential, ±2 kJ/mol)

substituent	molecule	product	bond dissociation enthalpy (kJ/mol)
methyl	CC(N)c1ccccc1	CC(N)c1c[c]ccc1 + [H]	470
amino	NC(N)c1ccccc1	NC(N)c1c[c]ccc1 + [H]	470
ethyl	CCC(N)c1ccccc1	CCC(N)c1c[c]ccc1 + [H]	471
hydroxy	NC(O)c1ccccc1	NC(O)c1c[c]ccc1 + [H]	471
methoxycarbonyl	COC(=O)C(N)c1ccccc1	COC(=O)C(N)c1c[c]ccc1 + [H]	471
phenoxy	NC(Oc1ccccc1)c1ccccc1	NC(Oc1ccccc1)c1c[c]ccc1 + [H]	471

substituent	molecule	product	bond dissociation enthalpy (kJ/mol)
4-chlorophenyl	NCC(=O)Cc1ccc(Cl)cc1	NC[C]=O + [CH2]c1ccc(Cl)cc1	296
dimethylamino	CN(C)CC(=O)CN	[CH2]N(C)C + NC[C]=O	311
acetyl	CC(=O)CC(=O)CN	[CH2]C(C)=O + NC[C]=O	323
chloro	NCC(=O)CCl	NC[C]=O + [CH2]Cl	329
acetoxy	CC(=O)OCC(=O)CN	[CH2]OC(C)=O + NC[C]=O	340
trifluoromethyl	NCC(=O)CC(F)(F)F	NC[C]=O + [CH2]C(F)(F)F	346
tert-butyl	CC(C)(C)CC(=O)CN	[CH2]C(C)(C)C + NC[C]=O	348
H	CC(=O)CN	[CH3] + NC[C]=O	352

substituent	molecule	product	bond dissociation enthalpy (kJ/mol)
acetyl	CC(=O)CNC(=O)OCOC(C)=O	CC(=O)[CH]NC(=O)OCOC(C)=O + [H]	347
carboxy	CC(=O)OCOC(=O)NCC(=O)O	CC(=O)OCOC(=O)N[CH]C(=O)O + [H]	357
methylthio	CSCNC(=O)OCOC(C)=O	CS[CH]NC(=O)OCOC(C)=O + [H]	387
hydroxymethyl	CC(=O)OCOC(=O)NCCO	CC(=O)OCOC(=O)N[CH]CO + [H]	403
hydroxy	CC(=O)OCOC(=O)NCO	CC(=O)OCOC(=O)N[CH]O + [H]	403
tert-butyl	CC(=O)OCOC(=O)NCC(C)(C)C	CC(=O)OCOC(=O)N[CH]C(C)(C)C + [H]	404
benzyl	CC(=O)OCOC(=O)NCCc1ccccc1	CC(=O)OCOC(=O)N[CH]Cc1ccccc1 + [H]	404
bromo	CC(=O)OCOC(=O)NCBr	CC(=O)OCOC(=O)N[CH]Br + [H]	405